Calculated bond lengths and angles (isolated molecules, atoms numbered as in the SMILES, hydrogens last)

C=Cc1cnc(N(Cc2n[nH]nc2Br)[Si](C)(C)C)n1C=O:

bond: length (Å)
C1=C2: 1.337
C2-C3: 1.455
C3:C4: 1.366
C4:N5: 1.383
N5:C6: 1.302
C6-N7: 1.395
N7-C8: 1.473
C8-C9: 1.489
C9:N10: 1.334
N10:N11: 1.322
N11:N12: 1.324
N12:C13: 1.327
C13-Br14: 1.857
N7-Si15: 1.760
Si15-C16: 1.861
Si15-C17: 1.860
Si15-C18: 1.861
C6:N19: 1.391
N19-C20: 1.397
C20=O21: 1.203
N19:C3: 1.400
C13:C9: 1.404

angle: value (degrees)
C1-C2-C3: 122.4
C2-C3-C4: 130.8
C2-C3-N19: 124.8
C4-C3-N19: 104.4
C3-C4-N5: 111.8
C4-N5-C6: 105.5
N5-C6-N7: 126.9
N5-C6-N19: 111.6
N7-C6-N19: 121.5
C6-N7-C8: 112.5
C6-N7-Si15: 116.4
C8-N7-Si15: 119.5
N7-C8-C9: 110.6
C8-C9-N10: 122.9

CS(=O)(=O)c1nc(C#N)no1:

bond: length (Å)
C1-S2: 1.755
S2=O3: 1.424
S2=O4: 1.424
S2-C5: 1.793
C5:N6: 1.292
N6:C7: 1.377
C7-C8: 1.429
C8#N9: 1.156
C7:N10: 1.308
N10:O11: 1.391
O11:C5: 1.331

angle: value (degrees)
C1-S2-O3: 109.9
C1-S2-O4: 109.9
C1-S2-C5: 100.7
O3-S2-O4: 121.5
O3-S2-C5: 106.3
O4-S2-C5: 106.3
S2-C5-N6: 127.1
S2-C5-O11: 117.9
N6-C5-O11: 115.0
C5-N6-C7: 100.6
N6-C7-C8: 123.1
N6-C7-N10: 115.4
C8-C7-N10: 121.5
C7-C8-N9: 178.8